Bond strengths of CC(=O)c1cc(C(C)(C)C)on1 (calculated, isolated molecules, 298.15 K, ±0.5 kcal/mol)

bond: radicals formed, bond dissociation enthalpy (kcal/mol)
C-C: C[C](C)c1cc(C(C)=O)no1 + [CH3] (methyl radical), 75.3
C-C: [CH3] (methyl radical) + CC(C)(C)c1cc([C]=O)no1, 88.8
C-H: [CH2]C(=O)c1cc(C(C)(C)C)on1 + [H] (hydrogen atom), 95.8
C-C: C[C]=O (acetyl radical) + CC(C)(C)c1c[c]no1, 101.8
C-H: [CH2]C(C)(C)c1cc(C(C)=O)no1 + [H] (hydrogen atom), 103.1
C-C: CC(=O)c1c[c]on1 + C[C](C)C (tert-butyl radical), 110.3
C-H: CC(=O)c1[c]c(C(C)(C)C)on1 + [H] (hydrogen atom), 122.5